## Calculated isomers (isolated molecules, 298.15 K, ±1 kJ/mol)

### C10H18O

{"isomer": "C=C[C@@H]1CO[C@@H](C(C)(C)C)C1", "enthalpy_above_the_lowest_of_these_kj_per_mol": 0.1}
{"isomer": "C=C[C@@H]1CO[C@H](C(C)(C)C)C1", "enthalpy_above_the_lowest_of_these_kj_per_mol": 0.0}

### C13H10N2O

{"isomer": "O=Cc1cccnc1/N=C/c1ccccc1", "enthalpy_above_the_lowest_of_these_kj_per_mol": 0.0}
{"isomer": "O=Cc1cccnc1/N=C\\c1ccccc1", "enthalpy_above_the_lowest_of_these_kj_per_mol": 25.7}

### C15H22O2SSi

{"isomer": "C[Si](C)(C[C@@H](O)[C@@H]1CCSC1)c1cccc(C=O)c1", "enthalpy_above_the_lowest_of_these_kj_per_mol": 0.0}
{"isomer": "C[Si](C)(C[C@@H](O)[C@H]1CCSC1)c1cccc(C=O)c1", "enthalpy_above_the_lowest_of_these_kj_per_mol": 4.8}

### C6H10O3

{"isomer": "CO/C=C/C(=O)CCO", "enthalpy_above_the_lowest_of_these_kj_per_mol": 130.6}
{"isomer": "COCCC(=O)/C=C\\O", "enthalpy_above_the_lowest_of_these_kj_per_mol": 108.7}
{"isomer": "CO/C=C/C(=O)COC", "enthalpy_above_the_lowest_of_these_kj_per_mol": 188.5}
{"isomer": "CC/C(O)=C/CC(=O)O", "enthalpy_above_the_lowest_of_these_kj_per_mol": 0.0}
{"isomer": "O=C(/C=C/CO)CCO", "enthalpy_above_the_lowest_of_these_kj_per_mol": 117.0}
{"isomer": "O=C(/C=C\\O)CCCO", "enthalpy_above_the_lowest_of_these_kj_per_mol": 63.5}

### C10H10ClFO

{"isomer": "O/C(=C/c1ccc(Cl)cc1)CCF", "enthalpy_above_the_lowest_of_these_kj_per_mol": 7.2}
{"isomer": "O/C(=C\\c1ccc(Cl)cc1)CCF", "enthalpy_above_the_lowest_of_these_kj_per_mol": 0.0}

### C7H13FO2S

{"isomer": "C[C@@]1(S(C)(=O)=O)CC[C@H](F)C1", "enthalpy_above_the_lowest_of_these_kj_per_mol": 4.5}
{"isomer": "C[C@@]1(S(C)(=O)=O)CC[C@@H](F)C1", "enthalpy_above_the_lowest_of_these_kj_per_mol": 0.0}